Bond dissociation enthalpy by substituent (computed, gas phase, 298.15 K, machine-learned potential, ±0.5 kcal/mol)

| substituent | molecule | product | bond dissociation enthalpy (kcal/mol) |
| --- | --- | --- | --- |
| dimethylphosphoryl | CC(CCCN)P(C)(C)=O | [CH2]C(CCCN)P(C)(C)=O + [H] | 99.7 |
| bromo | CC(Br)CCCN | [CH2]C(Br)CCCN + [H] | 100.1 |
| tert-butyl | CC(CCCN)C(C)(C)C | [CH2]C(CCCN)C(C)(C)C + [H] | 100.3 |
| methylthio | CSC(C)CCCN | [CH2]C(CCCN)SC + [H] | 100.4 |
| isopropyl | CC(C)C(C)CCCN | [CH2]C(CCCN)C(C)C + [H] | 100.6 |
| aminomethyl | CC(CN)CCCN | [CH2]C(CN)CCCN + [H] | 101.1 |
| carbamoyl | CC(CCCN)C(N)=O | [CH2]C(CCCN)C(N)=O + [H] | 101.1 |
| dimethoxyphosphoryl | COP(=O)(OC)C(C)CCCN | [CH2]C(CCCN)P(=O)(OC)OC + [H] | 101.1 |
| mercapto | CC(S)CCCN | [CH2]C(S)CCCN + [H] | 101.1 |
| methylsulfonyl | CC(CCCN)S(C)(=O)=O | [CH2]C(CCCN)S(C)(=O)=O + [H] | 101.2 |
| hydroxymethyl | CC(CO)CCCN | [CH2]C(CO)CCCN + [H] | 101.4 |
| acetyl | CC(=O)C(C)CCCN | [CH2]C(CCCN)C(C)=O + [H] | 101.4 |
| ethyl | CCC(C)CCCN | [CH2]C(CC)CCCN + [H] | 101.4 |
| phenyl | CC(CCCN)c1ccccc1 | [CH2]C(CCCN)c1ccccc1 + [H] | 101.6 |
| dimethylamino | CC(CCCN)N(C)C | [CH2]C(CCCN)N(C)C + [H] | 101.6 |
| formyl | CC(C=O)CCCN | [CH2]C(C=O)CCCN + [H] | 101.6 |
| methoxycarbonyl | COC(=O)C(C)CCCN | [CH2]C(CCCN)C(=O)OC + [H] | 101.7 |
| chloro | CC(Cl)CCCN | [CH2]C(Cl)CCCN + [H] | 101.7 |
| benzyl | CC(CCCN)Cc1ccccc1 | [CH2]C(CCCN)Cc1ccccc1 + [H] | 101.7 |
| cyclopropyl | CC(CCCN)C1CC1 | [CH2]C(CCCN)C1CC1 + [H] | 101.8 |
| methyl | CC(C)CCCN | [CH2]C(C)CCCN + [H] | 101.8 |
| azidocarbonyl | CC(CCCN)C(=O)N=[N+]=[N-] | [CH2]C(CCCN)C(=O)N=[N+]=[N-] + [H] | 101.9 |
| methoxy | COC(C)CCCN | [CH2]C(CCCN)OC + [H] | 101.9 |
| vinyl | C=CC(C)CCCN | [CH2]C(C=C)CCCN + [H] | 102.2 |
| carboxy | CC(CCCN)C(=O)O | [CH2]C(CCCN)C(=O)O + [H] | 102.2 |
| acetamido | CC(=O)NC(C)CCCN | [CH2]C(CCCN)NC(C)=O + [H] | 102.3 |
| amino | CC(N)CCCN | [CH2]C(N)CCCN + [H] | 102.3 |
| ethynyl | C#CC(C)CCCN | C#CC([CH2])CCCN + [H] | 102.4 |
| trifluoromethyl | CC(CCCN)C(F)(F)F | [CH2]C(CCCN)C(F)(F)F + [H] | 102.5 |
| hydroxy | CC(O)CCCN | [CH2]C(O)CCCN + [H] | 102.6 |
| fluoro | CC(F)CCCN | [CH2]C(F)CCCN + [H] | 102.8 |
| nitro | CC(CCCN)[N+](=O)[O-] | [CH2]C(CCCN)[N+](=O)[O-] + [H] | 102.8 |
| nitrooxy | CC(CCCN)O[N+](=O)[O-] | [CH2]C(CCCN)O[N+](=O)[O-] + [H] | 102.9 |
| nitrosooxy | CC(CCCN)ON=O | [CH2]C(CCCN)ON=O + [H] | 102.9 |
| cyano | CC(C#N)CCCN | [CH2]C(C#N)CCCN + [H] | 103.0 |
| acetoxy | CC(=O)OC(C)CCCN | [CH2]C(CCCN)OC(C)=O + [H] | 103.1 |

| substituent | molecule | product | bond dissociation enthalpy (kcal/mol) |
| --- | --- | --- | --- |
| tert-butyl | C=Cc1cccc(C(=O)CC(C)(C)C)c1 | C=Cc1[c]c(C(=O)CC(C)(C)C)ccc1 + [H] | 110.7 |
| dimethylamino | C=Cc1cccc(C(=O)CN(C)C)c1 | C=Cc1[c]c(C(=O)CN(C)C)ccc1 + [H] | 110.7 |
| methylthio | C=Cc1cccc(C(=O)CSC)c1 | C=Cc1[c]c(C(=O)CSC)ccc1 + [H] | 110.9 |
| mercapto | C=Cc1cccc(C(=O)CS)c1 | C=Cc1[c]c(C(=O)CS)ccc1 + [H] | 110.9 |
| benzyl | C=Cc1cccc(C(=O)CCc2ccccc2)c1 | C=Cc1[c]c(C(=O)CCc2ccccc2)ccc1 + [H] | 111.0 |
| phenyl | C=Cc1cccc(C(=O)Cc2ccccc2)c1 | C=Cc1[c]c(C(=O)Cc2ccccc2)ccc1 + [H] | 111.0 |
| amino | C=Cc1cccc(C(=O)CN)c1 | C=Cc1[c]c(C(=O)CN)ccc1 + [H] | 111.0 |
| acetoxy | C=Cc1cccc(C(=O)COC(C)=O)c1 | C=Cc1[c]c(C(=O)COC(C)=O)ccc1 + [H] | 111.0 |
| cyclopropyl | C=Cc1cccc(C(=O)CC2CC2)c1 | C=Cc1[c]c(C(=O)CC2CC2)ccc1 + [H] | 111.1 |
| methoxycarbonyl | C=Cc1cccc(C(=O)CC(=O)OC)c1 | C=Cc1[c]c(C(=O)CC(=O)OC)ccc1 + [H] | 111.1 |
| vinyl | C=CCC(=O)c1cccc(C=C)c1 | C=CCC(=O)c1[c]c(C=C)ccc1 + [H] | 111.1 |
| cyano | C=Cc1cccc(C(=O)CC#N)c1 | C=Cc1[c]c(C(=O)CC#N)ccc1 + [H] | 111.1 |
| trifluoromethyl | C=Cc1cccc(C(=O)CC(F)(F)F)c1 | C=Cc1[c]c(C(=O)CC(F)(F)F)ccc1 + [H] | 111.1 |
| methyl | C=Cc1cccc(C(=O)CC)c1 | C=Cc1[c]c(C(=O)CC)ccc1 + [H] | 111.1 |
| ethyl | C=Cc1cccc(C(=O)CCC)c1 | C=Cc1[c]c(C(=O)CCC)ccc1 + [H] | 111.2 |
| bromo | C=Cc1cccc(C(=O)CBr)c1 | C=Cc1[c]c(C(=O)CBr)ccc1 + [H] | 111.3 |
| H | C=Cc1cccc(C(C)=O)c1 | C=Cc1[c]c(C(C)=O)ccc1 + [H] | 111.3 |
| methoxy | C=Cc1cccc(C(=O)COC)c1 | C=Cc1[c]c(C(=O)COC)ccc1 + [H] | 111.3 |
| isopropyl | C=Cc1cccc(C(=O)CC(C)C)c1 | C=Cc1[c]c(C(=O)CC(C)C)ccc1 + [H] | 111.3 |
| ethynyl | C#CCC(=O)c1cccc(C=C)c1 | C#CCC(=O)c1[c]c(C=C)ccc1 + [H] | 111.3 |
| nitro | C=Cc1cccc(C(=O)C[N+](=O)[O-])c1 | C=Cc1[c]c(C(=O)C[N+](=O)[O-])ccc1 + [H] | 111.4 |
| carboxy | C=Cc1cccc(C(=O)CC(=O)O)c1 | C=Cc1[c]c(C(=O)CC(=O)O)ccc1 + [H] | 111.4 |
| chloro | C=Cc1cccc(C(=O)CCl)c1 | C=Cc1[c]c(C(=O)CCl)ccc1 + [H] | 111.4 |
| hydroxy | C=Cc1cccc(C(=O)CO)c1 | C=Cc1[c]c(C(=O)CO)ccc1 + [H] | 111.5 |
| acetamido | C=Cc1cccc(C(=O)CNC(C)=O)c1 | C=Cc1[c]c(C(=O)CNC(C)=O)ccc1 + [H] | 111.5 |
| formyl | C=Cc1cccc(C(=O)CC=O)c1 | C=Cc1[c]c(C(=O)CC=O)ccc1 + [H] | 111.8 |
| methylsulfonyl | C=Cc1cccc(C(=O)CS(C)(=O)=O)c1 | C=Cc1[c]c(C(=O)CS(C)(=O)=O)ccc1 + [H] | 111.9 |
| fluoro | C=Cc1cccc(C(=O)CF)c1 | C=Cc1[c]c(C(=O)CF)ccc1 + [H] | 111.9 |
| aminomethyl | C=Cc1cccc(C(=O)CCN)c1 | C=Cc1[c]c(C(=O)CCN)ccc1 + [H] | 111.9 |
| acetyl | C=Cc1cccc(C(=O)CC(C)=O)c1 | C=Cc1[c]c(C(=O)CC(C)=O)ccc1 + [H] | 112.1 |
| hydroxymethyl | C=Cc1cccc(C(=O)CCO)c1 | C=Cc1[c]c(C(=O)CCO)ccc1 + [H] | 112.2 |
| carbamoyl | C=Cc1cccc(C(=O)CC(N)=O)c1 | C=Cc1[c]c(C(=O)CC(N)=O)ccc1 + [H] | 112.3 |

| substituent | molecule | product | bond dissociation enthalpy (kcal/mol) |
| --- | --- | --- | --- |
| carboxy | O=C(O)CNC(=O)OCc1ccccc1 | O=C(O)CNC(=O)O[CH]c1ccccc1 + [H] | 85.6 |
| aminomethyl | NCCNC(=O)OCc1ccccc1 | NCCNC(=O)O[CH]c1ccccc1 + [H] | 85.8 |
| H | CNC(=O)OCc1ccccc1 | CNC(=O)O[CH]c1ccccc1 + [H] | 86.0 |
| acetyl | CC(=O)CNC(=O)OCc1ccccc1 | CC(=O)CNC(=O)O[CH]c1ccccc1 + [H] | 86.0 |
| ethyl | CCCNC(=O)OCc1ccccc1 | CCCNC(=O)O[CH]c1ccccc1 + [H] | 86.1 |
| methoxycarbonyl | COC(=O)CNC(=O)OCc1ccccc1 | COC(=O)CNC(=O)O[CH]c1ccccc1 + [H] | 86.1 |
| formyl | O=CCNC(=O)OCc1ccccc1 | O=CCNC(=O)O[CH]c1ccccc1 + [H] | 86.2 |
| acetamido | CC(=O)NCNC(=O)OCc1ccccc1 | CC(=O)NCNC(=O)O[CH]c1ccccc1 + [H] | 86.2 |
| tert-butyl | CC(C)(C)CNC(=O)OCc1ccccc1 | CC(C)(C)CNC(=O)O[CH]c1ccccc1 + [H] | 86.3 |
| cyclopropyl | O=C(NCC1CC1)OCc1ccccc1 | O=C(NCC1CC1)O[CH]c1ccccc1 + [H] | 86.3 |
| ethynyl | C#CCNC(=O)OCc1ccccc1 | C#CCNC(=O)O[CH]c1ccccc1 + [H] | 86.3 |
| acetoxy | CC(=O)OCNC(=O)OCc1ccccc1 | CC(=O)OCNC(=O)O[CH]c1ccccc1 + [H] | 86.4 |
| isopropyl | CC(C)CNC(=O)OCc1ccccc1 | CC(C)CNC(=O)O[CH]c1ccccc1 + [H] | 86.4 |
| vinyl | C=CCNC(=O)OCc1ccccc1 | C=CCNC(=O)O[CH]c1ccccc1 + [H] | 86.4 |
| dimethylamino | CN(C)CNC(=O)OCc1ccccc1 | CN(C)CNC(=O)O[CH]c1ccccc1 + [H] | 86.4 |
| mercapto | O=C(NCS)OCc1ccccc1 | O=C(NCS)O[CH]c1ccccc1 + [H] | 86.5 |
| methyl | CCNC(=O)OCc1ccccc1 | CCNC(=O)O[CH]c1ccccc1 + [H] | 86.5 |
| methoxy | COCNC(=O)OCc1ccccc1 | COCNC(=O)O[CH]c1ccccc1 + [H] | 86.6 |
| chloro | O=C(NCCl)OCc1ccccc1 | O=C(NCCl)O[CH]c1ccccc1 + [H] | 86.8 |
| carbamoyl | NC(=O)CNC(=O)OCc1ccccc1 | NC(=O)CNC(=O)O[CH]c1ccccc1 + [H] | 86.8 |
| bromo | O=C(NCBr)OCc1ccccc1 | O=C(NCBr)O[CH]c1ccccc1 + [H] | 86.9 |
| methylthio | CSCNC(=O)OCc1ccccc1 | CSCNC(=O)O[CH]c1ccccc1 + [H] | 87.0 |
| phenyl | O=C(NCc1ccccc1)OCc1ccccc1 | O=C(NCc1ccccc1)O[CH]c1ccccc1 + [H] | 87.0 |
| amino | NCNC(=O)OCc1ccccc1 | NCNC(=O)O[CH]c1ccccc1 + [H] | 87.5 |
| fluoro | O=C(NCF)OCc1ccccc1 | O=C(NCF)O[CH]c1ccccc1 + [H] | 87.9 |
| methylsulfonyl | CS(=O)(=O)CNC(=O)OCc1ccccc1 | CS(=O)(=O)CNC(=O)O[CH]c1ccccc1 + [H] | 87.9 |
| hydroxymethyl | O=C(NCCO)OCc1ccccc1 | O=C(NCCO)O[CH]c1ccccc1 + [H] | 88.3 |
| hydroxy | O=C(NCO)OCc1ccccc1 | O=C(NCO)O[CH]c1ccccc1 + [H] | 88.4 |
| trifluoromethyl | O=C(NCC(F)(F)F)OCc1ccccc1 | O=C(NCC(F)(F)F)O[CH]c1ccccc1 + [H] | 88.4 |
| cyano | N#CCNC(=O)OCc1ccccc1 | N#CCNC(=O)O[CH]c1ccccc1 + [H] | 88.5 |
| nitro | O=C(NC[N+](=O)[O-])OCc1ccccc1 | O=C(NC[N+](=O)[O-])O[CH]c1ccccc1 + [H] | 88.6 |